## Interaction energies of C=C/C=C/SC and C=O, S···C, calculated (isolated molecules, molecules kept rigid in the shapes that they have in contact, zero with the same shapes far apart, ±0.1 kcal/mol)

distance (Å): energy (kcal/mol)
- 2.78: -2.5
- 2.98: -4.4
- 3.18: -4.8
- 3.38: -4.5
- 3.58: -4.0
- 3.88: -3.1
- 4.18: -2.4
- 4.68: -1.5
- 5.18: -1.0
- 6.18: -0.5
- 7.18: -0.3
- 9.18: -0.1